# Tautomeric equilibria (computed, gas phase, 298.15 K, from a machine-learned potential, ±2 kJ/mol)

tautomer A: tautomer B, ΔH (A to B) (kJ/mol), ΔG (A to B) (kJ/mol)
NC(C(O)=NC=C(O)O)C(F)(F)F: NC(C(=O)NCC(=O)O)C(F)(F)F, -127.0, -129.5
NC(C(=O)NC=C(O)O)C(F)(F)F: NC(C(=O)NCC(=O)O)C(F)(F)F, -80.1, -84.9
NC(=C(O)NC=C(O)O)C(F)(F)F: NC(C(=O)NCC(=O)O)C(F)(F)F, -182.3, -184.8
N=C(C(O)NCC(=O)O)C(F)(F)F: NC(C(=O)NCC(=O)O)C(F)(F)F, -108.2, -110.2
NC(C(O)=NCC(F)(F)F)C1CC1: NC(C(=O)NCC(F)(F)F)C1CC1, -57.4, -58.3
NC(=C(O)NCC(F)(F)F)C1CC1: NC(C(=O)NCC(F)(F)F)C1CC1, -92.4, -94.1
N=C(C1CC1)C(O)NCC(F)(F)F: NC(C(=O)NCC(F)(F)F)C1CC1, -80.1, -82.1
NC(=C1CC1)C(O)NCC(F)(F)F: NC(C(=O)NCC(F)(F)F)C1CC1, -146.2, -145.9
NC(C(O)=NCC(F)(F)F)c1ccc(F)cc1: NC(C(=O)NCC(F)(F)F)c1ccc(F)cc1, -50.9, -51.5
NC(=C(O)NCC(F)(F)F)c1ccc(F)cc1: NC(C(=O)NCC(F)(F)F)c1ccc(F)cc1, -86.7, -87.5
N=C(c1ccc(F)cc1)C(O)NCC(F)(F)F: NC(C(=O)NCC(F)(F)F)c1ccc(F)cc1, -79.9, -80.6